Geometry of O=C[C@]1(CCO)CO[C@H]2CCC[C@H]2C[C@@H]1O, C12H20O4 (computed, gas phase, Å, at the energy minimum)

36
C12H20O4
H -2.0908 0.6278 1.1326
C 0.7916 -1.1174 -1.3825
H 0.8780 2.1066 -1.5550
C -0.5673 1.5109 -0.0654
C 0.3087 1.2102 -1.2957
C -1.4358 0.2972 0.3203
C 2.0211 -2.0132 -1.5541
H 1.1842 1.2826 1.1663
H 0.9969 -3.9174 -1.6742
H 2.4712 -3.9870 -0.7113
H 0.1767 -0.5852 1.4456
H 0.8059 2.9384 0.7563
C 1.6167 -3.3624 -0.9665
C -0.6383 -0.9125 0.7988
H 1.4408 -2.5690 1.0254
O 1.2485 0.1905 -1.0475
H -0.7028 1.2314 2.7882
C 0.7801 -2.9479 0.2398
O -2.6083 2.5781 -0.8335
H -2.8002 0.6163 -0.9927
H -0.9500 3.6530 -0.5077
H 0.1880 -3.7574 0.6655
H -1.2988 -1.5263 1.4152
H -1.1519 3.9438 2.3037
H -0.9366 -2.2450 -0.8303
H -0.3283 0.9439 -2.1426
H 2.8230 -1.5779 -0.9547
C 0.3582 1.9867 1.0639
H 0.2236 -1.0422 -2.3135
C -1.4547 2.6689 -0.4809
H 2.3625 -2.0587 -2.5865
H 0.3904 2.5604 3.1367
O -2.2339 -0.1326 -0.7716
C -0.0872 -1.8071 -0.3042
C -0.3246 2.1772 2.4056
O -1.4569 3.0352 2.3067

Rotational constants (GHz): 1.004, 0.346, 0.332